Computed bonds broken and formed (gas phase, 298.15 K, bond dissociation enthalpies in kcal/mol, from a machine-learned potential, ±0.5 kcal/mol):

O=Cc1ncc(S)cn1 + methane, C → Cc1ncc(S)cn1 + formaldehyde, C=O; broken C-C in O=Cc1ncc(S)cn1 92.4, C-H in methane, C 104.7; formed C-C in Cc1ncc(S)cn1 103.3, C-H in formaldehyde, C=O 88.1; ΔH 197.1 - 191.4 = 5.7 kcal/mol

OC1CNCCO1 + hydrogen bromide, Br → BrC1CNCCO1 + water, O; broken C-O in OC1CNCCO1 100.8, Br-H in hydrogen bromide, Br 87.2; formed C-Br in BrC1CNCCO1 72.2, O-H in water, O 118.6; ΔH 188.0 - 190.8 = -2.8 kcal/mol